## Enthalpies of homolysis (computed, isolated molecules, 298.15 K, some bonds left out, from a machine-learned potential, ±0.02 eV)

### Oc1ccc(Br)o1

bond	radicals formed	enthalpy of homolysis (eV)
O-H	[O]c1ccc(Br)o1 + [H]	2.851
C-O	[OH] + Brc1cc[c]o1	5.121
C-H	Oc1c[c]c(Br)o1 + [H]	5.239
C-H	Oc1[c]cc(Br)o1 + [H]	5.277

### CC(C)C1COC(=O)C1

bond	radicals formed	enthalpy of homolysis (eV)
C-C	C[CH]C + O=C1C[CH]CO1	3.773
C-C	[CH3] + C[CH]C1COC(=O)C1	3.850
C-H	CC(C)C1[CH]C(=O)OC1 + [H]	4.163
C-H	CC(C)C1[CH]OC(=O)C1 + [H]	4.212
C-H	CC(C)[C]1COC(=O)C1 + [H]	4.232
C-H	C[C](C)C1COC(=O)C1 + [H]	4.239
C-H	[CH2]C(C)C1COC(=O)C1 + [H]	4.427